Bond lengths and angles (calculated, isolated molecules, atoms numbered as in the SMILES, hydrogens last)

**C=CC(=N)CCC(C)=O**

| bond | length (Å) |
| --- | --- |
| C1=C2 | 1.336 |
| C2-C3 | 1.473 |
| C3=N4 | 1.280 |
| C3-C5 | 1.506 |
| C5-C6 | 1.516 |
| C6-C7 | 1.517 |
| C7-C8 | 1.502 |
| C7=O9 | 1.212 |
| C1-H10 | 1.080 |
| C1-H11 | 1.080 |
| C2-H12 | 1.085 |
| N4-H13 | 1.019 |
| C5-H14 | 1.092 |
| C5-H15 | 1.091 |
| C6-H16 | 1.088 |
| C6-H17 | 1.094 |
| C8-H18 | 1.090 |
| C8-H19 | 1.085 |
| C8-H20 | 1.090 |

| angle | value (degrees) |
| --- | --- |
| C1-C2-C3 | 124.9 |
| C2-C3-N4 | 122.6 |
| C2-C3-C5 | 118.6 |
| N4-C3-C5 | 118.8 |
| C3-C5-C6 | 112.3 |
| C5-C6-C7 | 111.8 |
| C6-C7-C8 | 116.5 |
| C6-C7-O9 | 121.1 |
| C8-C7-O9 | 122.4 |

**COc1ccc(-c2cccc(CC#N)c2)cc1**

| bond | length (Å) |
| --- | --- |
| C1-O2 | 1.414 |
| O2-C3 | 1.358 |
| C3:C4 | 1.392 |
| C4:C5 | 1.394 |
| C5:C6 | 1.392 |
| C6-C7 | 1.477 |
| C7:C8 | 1.399 |
| C8:C9 | 1.387 |
| C9:C10 | 1.392 |
| C10:C11 | 1.390 |
| C11-C12 | 1.515 |
| C12-C13 | 1.461 |
| C13#N14 | 1.156 |
| C11:C15 | 1.393 |
| C6:C16 | 1.401 |
| C16:C17 | 1.382 |
| C17:C3 | 1.396 |
| C15:C7 | 1.395 |
| C1-H18 | 1.091 |
| C1-H19 | 1.084 |
| C1-H20 | 1.091 |
| C4-H21 | 1.079 |
| C5-H22 | 1.082 |
| C8-H23 | 1.081 |
| C9-H24 | 1.081 |
| C10-H25 | 1.081 |
| C12-H26 | 1.091 |
| C12-H27 | 1.090 |
| C15-H28 | 1.084 |
| C16-H29 | 1.082 |
| C17-H30 | 1.081 |

| angle | value (degrees) |
| --- | --- |
| C1-O2-C3 | 116.9 |
| O2-C3-C4 | 124.5 |
| O2-C3-C17 | 115.8 |
| C4-C3-C17 | 119.6 |
| C3-C4-C5 | 119.5 |
| C4-C5-C6 | 121.6 |
| C5-C6-C7 | 121.0 |
| C5-C6-C16 | 117.9 |
| C7-C6-C16 | 121.1 |
| C6-C7-C8 | 120.9 |
| C6-C7-C15 | 120.6 |
| C8-C7-C15 | 118.4 |
| C7-C8-C9 | 120.5 |
| C8-C9-C10 | 120.6 |

**NCOC(=O)c1nc([C@@H](N)C(=O)OCC(N)=O)no1**

| bond | length (Å) |
| --- | --- |
| N1-C2 | 1.406 |
| C2-O3 | 1.479 |
| O3-C4 | 1.324 |
| C4=O5 | 1.202 |
| C4-C6 | 1.496 |
| C6:N7 | 1.293 |
| N7:C8 | 1.372 |
| C8-C9 | 1.493 |
| C9-N10 | 1.444 |
| C9-C11 | 1.533 |
| C11=O12 | 1.198 |
| C11-O13 | 1.340 |
| O13-C14 | 1.433 |
| C14-C15 | 1.515 |
| C15-N16 | 1.350 |
| C15=O17 | 1.214 |
| C8:N18 | 1.304 |
| N18:O19 | 1.396 |
| O19:C6 | 1.334 |
| N1-H20 | 1.008 |
| N1-H21 | 1.008 |
| C2-H22 | 1.083 |
| C2-H23 | 1.085 |
| C9-H24 | 1.092 |
| N10-H25 | 1.013 |
| N10-H26 | 1.012 |
| C14-H27 | 1.087 |
| C14-H28 | 1.088 |
| N16-H29 | 1.003 |
| N16-H30 | 1.003 |

| angle | value (degrees) |
| --- | --- |
| N1-C2-O3 | 115.0 |
| C2-O3-C4 | 114.0 |
| O3-C4-O5 | 126.7 |
| O3-C4-C6 | 111.3 |
| O5-C4-C6 | 122.0 |
| C4-C6-N7 | 126.4 |
| C4-C6-O19 | 119.3 |
| N7-C6-O19 | 114.3 |
| C6-N7-C8 | 101.5 |
| N7-C8-C9 | 121.9 |
| N7-C8-N18 | 114.8 |
| C9-C8-N18 | 123.3 |
| C8-C9-N10 | 109.6 |
| C8-C9-C11 | 109.6 |

**Nc1ccc(/C=N/O)c(SCCl)c1/C=N\O**

| bond | length (Å) |
| --- | --- |
| N1-C2 | 1.383 |
| C2:C3 | 1.404 |
| C3:C4 | 1.375 |
| C4:C5 | 1.403 |
| C5-C6 | 1.463 |
| C6=N7 | 1.279 |
| N7-O8 | 1.399 |
| C5:C9 | 1.398 |
| C9-S10 | 1.776 |
| S10-C11 | 1.793 |
| C11-Cl12 | 1.785 |
| C9:C13 | 1.409 |
| C13-C14 | 1.477 |
| C14=N15 | 1.279 |
| N15-O16 | 1.411 |
| C13:C2 | 1.402 |
| N1-H17 | 1.006 |
| N1-H18 | 1.008 |
| C3-H19 | 1.082 |
| C4-H20 | 1.080 |
| C6-H21 | 1.084 |
| O8-H22 | 0.959 |
| C11-H23 | 1.085 |
| C11-H24 | 1.086 |
| C14-H25 | 1.083 |
| O16-H26 | 0.960 |

| angle | value (degrees) |
| --- | --- |
| N1-C2-C3 | 120.0 |
| N1-C2-C13 | 121.4 |
| C3-C2-C13 | 118.4 |
| C2-C3-C4 | 121.3 |
| C3-C4-C5 | 121.3 |
| C4-C5-C6 | 120.2 |
| C4-C5-C9 | 117.7 |
| C6-C5-C9 | 122.1 |
| C5-C6-N7 | 119.9 |
| C6-N7-O8 | 110.1 |
| C5-C9-S10 | 120.6 |
| C5-C9-C13 | 121.5 |
| S10-C9-C13 | 118.0 |
| C9-S10-C11 | 99.4 |

**Nc1ccc(/C=N\O)c(SCCl)c1/C=N/O**

| bond | length (Å) |
| --- | --- |
| N1-C2 | 1.363 |
| C2:C3 | 1.405 |
| C3:C4 | 1.373 |
| C4:C5 | 1.405 |
| C5-C6 | 1.472 |
| C6=N7 | 1.280 |
| N7-O8 | 1.405 |
| C5:C9 | 1.396 |
| C9-S10 | 1.778 |
| S10-C11 | 1.791 |
| C11-Cl12 | 1.786 |
| C9:C13 | 1.417 |
| C13-C14 | 1.455 |
| C14=N15 | 1.284 |
| N15-O16 | 1.401 |
| C13:C2 | 1.413 |
| N1-H17 | 1.002 |
| N1-H18 | 1.007 |
| C3-H19 | 1.082 |
| C4-H20 | 1.078 |
| C6-H21 | 1.081 |
| O8-H22 | 0.960 |
| C11-H23 | 1.085 |
| C11-H24 | 1.086 |
| C14-H25 | 1.086 |
| O16-H26 | 0.960 |

| angle | value (degrees) |
| --- | --- |
| N1-C2-C3 | 119.1 |
| N1-C2-C13 | 122.0 |
| C3-C2-C13 | 118.8 |
| C2-C3-C4 | 121.5 |
| C3-C4-C5 | 121.1 |
| C4-C5-C6 | 120.9 |
| C4-C5-C9 | 118.0 |
| C6-C5-C9 | 121.0 |
| C5-C6-N7 | 129.2 |
| C6-N7-O8 | 112.9 |
| C5-C9-S10 | 117.8 |
| C5-C9-C13 | 121.8 |
| S10-C9-C13 | 120.3 |
| C9-S10-C11 | 100.1 |

**Nc1ccc(/C=N\O)c(SCCl)c1/C=N\O**

| bond | length (Å) |
| --- | --- |
| N1-C2 | 1.383 |
| C2:C3 | 1.401 |
| C3:C4 | 1.378 |
| C4:C5 | 1.402 |
| C5-C6 | 1.470 |
| C6=N7 | 1.281 |
| N7-O8 | 1.404 |
| C5:C9 | 1.400 |
| C9-S10 | 1.775 |
| S10-C11 | 1.792 |
| C11-Cl12 | 1.786 |
| C9:C13 | 1.405 |
| C13-C14 | 1.477 |
| C14=N15 | 1.279 |
| N15-O16 | 1.411 |
| C13:C2 | 1.404 |
| N1-H17 | 1.009 |
| N1-H18 | 1.006 |
| C3-H19 | 1.082 |
| C4-H20 | 1.078 |
| C6-H21 | 1.082 |
| O8-H22 | 0.959 |
| C11-H23 | 1.085 |
| C11-H24 | 1.086 |
| C14-H25 | 1.083 |
| O16-H26 | 0.960 |

| angle | value (degrees) |
| --- | --- |
| N1-C2-C3 | 120.1 |
| N1-C2-C13 | 121.3 |
| C3-C2-C13 | 118.4 |
| C2-C3-C4 | 121.5 |
| C3-C4-C5 | 121.2 |
| C4-C5-C6 | 122.0 |
| C4-C5-C9 | 117.5 |
| C6-C5-C9 | 120.4 |
| C5-C6-N7 | 129.9 |
| C6-N7-O8 | 113.1 |
| C5-C9-S10 | 119.8 |
| C5-C9-C13 | 121.8 |
| S10-C9-C13 | 118.4 |
| C9-S10-C11 | 99.9 |